# Reaction thermochemistry (calculated, isolated molecules, 298.15 K, ±4 kJ/mol)

reaction,ΔH (kJ/mol),Gibbs energy of reaction (kJ/mol)
CC(=O)c1cccc(C(O)(O)CC2CC2)c1 -> CC(=O)c1cccc(C(=O)CC2CC2)c1 + O,20,-30
COC(O)(CC1CC1)c1cccc(C(C)=O)c1 -> CC(=O)c1cccc(C(=O)CC2CC2)c1 + CO,38,-18
CC(=O)c1cccc(C(=O)CC2CC2)c1[N+](=O)[O-] + O -> CC(=O)c1cccc(C(=O)CC2CC2)c1 + O[N+](=O)[O-],79,72
CN=C(CC1CC1)c1cccc(C(C)=O)c1 + O -> CC(=O)c1cccc(C(=O)CC2CC2)c1 + CN,-1,-6
COC(C)(O)c1cccc(C(=O)CC2CC2)c1 -> CC(=O)c1cccc(C(=O)CC2CC2)c1 + CO,31,-25
CC(=O)c1cccc(C(O)(C#N)CC2CC2)c1 -> CC(=O)c1cccc(C(=O)CC2CC2)c1 + C#N,40,-8
CC(O)(O)c1cccc(C(=O)CC2CC2)c1 -> CC(=O)c1cccc(C(=O)CC2CC2)c1 + O,12,-38
O=C(CCl)c1cccc(C(=O)CC2CC2)c1 + Cl -> CC(=O)c1cccc(C(=O)CC2CC2)c1 + ClCl,100,97